# Tautomers (calculated, gas phase, 298.15 K, ±0.4 kcal/mol)

tautomer A	tautomer B	ΔH (A to B) (kcal/mol)	ΔG (A to B) (kcal/mol)	B at equilibrium (%)
N#CCC=NCC=O	N#CCC=NC=CO	-0.6	0.3	37
OC#CCC1CCC1	O=C=CCC1CCC1	-29.9	-28.9	>99